# Reaction enthalpies from bond strengths, computed (gas phase, 298.15 K, bond dissociation enthalpies in kcal/mol, machine-learned potential, ±0.6 kcal/mol)

CC(=O)CCNC(=O)CCCO + C -> CC + O=CCCNC(=O)CCCO: ΔH 11.3 kcal/mol
  broken: C-C in CC(=O)CCNC(=O)CCCO 84.3, C-H in C 104.7
  formed: C-C in CC 90.0, C-H in O=CCCNC(=O)CCCO 87.7

CC(=O)CCNC(C)=O + C -> CCC(C)=O + CNC(C)=O: ΔH 6.8 kcal/mol
  broken: C-C in CC(=O)CCNC(C)=O 80.4, C-H in C 104.7
  formed: C-C in CCC(C)=O 84.6, C-H in CNC(C)=O 93.7

CC(=O)CNC(=O)CC(=O)O + CCl -> CC(=O)CNC(=O)C(C)C(=O)O + Cl: ΔH -8.2 kcal/mol
  broken: C-H in CC(=O)CNC(=O)CC(=O)O 92.8, C-Cl in CCl 83.6
  formed: C-C in CC(=O)CNC(=O)C(C)C(=O)O 81.6, H-Cl in Cl 103.0

CC(=O)CNC(=O)CC(C)(C)C + OO -> CC(C)(C)CC(=O)NCC(=O)O + CO: ΔH -65.0 kcal/mol
  broken: C-C in CC(=O)CNC(=O)CC(C)(C)C 87.6, O-O in OO 50.1
  formed: C-O in CC(C)(C)CC(=O)NCC(=O)O 110.9, C-O in CO 91.8